**Calculated geometry (isolated molecules, Å, at the energy minimum)**

24
C12H9ClO2
H -1.11 0.52 0.89
C -1.52 -2.91 -0.87
C -2.59 -2.03 -0.75
C -0.29 -2.55 -0.34
C 1.92 1.69 -0.65
C 1.41 2.95 -1.12
H 0.66 0.50 2.30
O 2.15 -1.76 0.73
C 1.42 0.35 1.54
C 1.34 1.47 0.56
Cl -4.13 -2.47 -1.41
H 1.65 3.45 -2.04
H -1.66 -3.86 -1.36
H 2.40 0.32 2.02
H 2.61 1.04 -1.14
C -0.13 -1.32 0.30
C 1.22 -0.99 0.85
C 0.57 3.39 -0.15
H -3.30 -0.13 -0.05
H 0.56 -3.21 -0.42
O 0.51 2.51 0.88
C -1.21 -0.45 0.41
C -2.45 -0.80 -0.12
H -0.03 4.28 -0.05

Structure: O=C(Cc1ccco1)c1ccc(Cl)cc1

23
C7H10O5S
H -1.13 2.24 0.67
H -1.38 -3.41 -2.10
C 1.78 0.56 1.69
H 0.79 3.44 -0.38
H 2.55 0.34 2.42
C -1.34 -2.25 -0.33
C -1.58 -3.55 -1.04
C -0.79 0.58 -0.56
H -2.61 -3.85 -0.92
C -0.44 1.74 0.00
H -0.12 0.05 -1.21
O -2.28 -1.32 -0.70
H -0.91 -4.30 -0.63
O 1.63 1.74 -1.19
O 3.29 2.50 0.76
O -3.02 0.54 0.29
C 0.89 2.36 -0.21
H 1.96 0.00 0.77
S 1.93 2.31 1.35
H 0.80 0.34 2.09
O -0.48 -2.02 0.47
C -2.10 -0.01 -0.24
H 2.56 1.97 -1.00

Structure: CC(=O)OC(=O)/C=C/[C@H](O)[S@@](C)=O

23
C7H10O5S
H -0.65 -3.64 0.40
H -2.13 -1.56 -0.79
O -0.29 -2.66 -1.97
H 1.99 3.16 0.38
O 1.93 -3.04 -0.50
O -0.45 4.75 0.03
C -0.39 1.38 -0.32
C -0.15 -2.95 1.09
H -0.85 -2.27 1.56
C -0.01 -1.50 -1.25
H 0.54 -3.17 -1.97
H 0.62 -0.80 -1.79
C -1.28 -0.89 -0.79
H 1.45 4.27 1.66
H 1.09 2.52 1.74
O -0.90 2.58 0.05
O 0.76 1.20 -0.60
S 1.08 -2.02 0.17
C -0.06 3.67 0.34
C 1.20 3.38 1.09
H 0.40 -3.51 1.84
C -1.47 0.37 -0.36
H -2.45 0.70 -0.04

Structure: CC(=O)OC(=O)/C=C\[C@H](O)[S@@](C)=O

20
C6H11NO2
H 0.70 1.27 -2.07
C -0.97 0.91 -0.77
H -0.59 -1.04 2.06
H -2.74 1.22 -1.51
C 1.59 -1.69 1.08
H 0.26 -0.43 -1.88
C -0.35 -0.24 1.37
H -1.56 -1.07 -0.22
C -1.41 -0.10 0.27
H 2.35 -0.01 -0.63
H -2.36 0.20 0.72
C 0.38 0.52 -1.35
O 1.21 -2.52 1.88
H -0.27 0.70 1.93
H 2.53 -1.79 0.52
O -1.88 1.00 -1.86
H 1.61 1.35 0.21
C 1.41 0.37 -0.24
N 0.94 -0.54 0.78
H -0.87 1.89 -0.29

Structure: O=CN1CCC(O)CC1

48
C19H25NOS2
C 2.39 1.22 -1.07
C 1.89 -1.13 0.58
H -1.69 -1.48 5.01
C -0.36 -1.12 3.36
H -2.36 2.74 2.48
H -0.95 0.14 4.96
H 2.76 1.29 -0.04
H -0.28 4.00 1.87
C -0.02 -2.89 1.50
H 0.13 -1.34 -0.62
C 1.39 0.42 -3.62
H 1.85 -0.55 -3.48
C -1.65 2.35 1.77
H -2.75 0.53 1.40
H -2.94 -4.39 0.73
H -1.57 -0.11 -1.95
C 1.13 -0.91 -0.73
C -1.86 1.11 1.16
H 0.63 2.91 -2.54
C -0.50 3.04 1.43
H -1.31 0.02 -3.70
H 1.57 -0.44 1.36
C 0.99 0.58 -1.09
C -2.14 -3.80 1.13
C -0.81 -3.85 0.79
H -0.40 -4.52 0.06
C 0.08 1.24 -0.06
S -2.44 -2.61 2.31
O 0.77 -0.68 3.37
C 0.36 0.73 -2.53
C 0.37 2.48 0.50
H -0.45 2.29 -3.79
H 3.09 0.61 -1.63
H 1.64 -1.45 -1.53
H 0.89 0.42 -4.59
H -2.28 -0.28 3.86
S 1.71 -2.81 1.22
H -0.51 -1.25 -2.78
C -0.14 2.17 -2.75
N -1.02 0.57 0.28
H 2.97 -1.02 0.45
C -0.83 -0.21 -2.74
H 2.18 1.17 -3.67
C -1.39 -0.65 4.36
H 1.27 3.02 0.23
H 2.40 2.22 -1.50
C -0.78 -2.14 2.38
H -1.00 2.39 -2.12

Structure: CC(=O)c1sccc1SCC[C@](C)(c1ccccn1)C(C)(C)C

39
C11H19BN4O4
H -2.92 -0.26 3.83
C 1.08 0.10 -0.58
H 1.00 1.05 1.96
C 0.99 -1.08 -1.52
N 0.49 -0.88 -2.74
O 0.19 -0.73 3.63
C -1.11 1.12 2.47
H -1.59 -0.57 -1.05
C -1.47 0.26 -0.34
N 0.40 -1.92 -3.56
N 1.37 -2.26 -1.00
H 3.07 1.84 -0.75
O 1.15 1.34 -1.26
H 4.06 0.88 -2.55
H 0.71 -3.93 -3.82
N 3.07 0.72 -2.48
C 0.79 -3.11 -3.12
H 1.58 -4.25 -1.46
H 0.06 2.17 0.97
H 2.67 0.73 -3.41
C 0.04 1.19 1.45
C 1.27 -3.28 -1.83
H -0.12 -0.86 0.86
H -0.80 1.63 -1.53
H 2.31 2.70 -2.11
H 0.12 -1.47 4.24
H -3.55 0.33 0.13
H -2.62 -0.80 1.12
C 2.45 1.72 -1.64
H -1.00 1.98 3.15
B -1.02 -0.15 3.40
H 1.99 -0.04 0.02
H -2.51 2.25 1.27
C -0.12 0.12 0.38
O -2.10 -0.70 4.04
C -2.45 1.27 1.74
C -2.61 0.20 0.67
O -1.60 1.49 -1.03
H -3.29 1.22 2.44

Structure: NCO[C@H](c1nccnn1)[C@H]1C[C@H](B(O)O)CC[C@H]1O